**Geometry and vibrations (calculated, gas phase, Å, at the energy minimum)**

C[S@](=O)COCOCB(O)O, C4H11BO5S:

Harmonic vibrations (cm^-1): 37, 49, 51, 87, 106, 153, 161, 181, 217, 273, 317, 349, 364, 392, 440, 472, 515, 590, 612, 659, 678, 757, 804, 897, 912, 942, 959, 972, 1023, 1030, 1063, 1099, 1112, 1160, 1197, 1247, 1270, 1300, 1317, 1336, 1348, 1426, 1434, 1453, 1465, 1468, 1477, 1489, 1518, 3014, 3030, 3043, 3048, 3058, 3109, 3119, 3154, 3166, 3797, 3858
Zero-point energy: 108.0 kcal/mol
Entropy at 298.15 K (vibrations below 60 cm^-1 counted as 60): 477.7 J/(mol K)
Rotational constants (GHz): 1.337, 0.631, 0.497

22
C[S@](=O)COCOCB(O)O
O -2.7380 -0.8405 2.0302
H 1.0760 -0.0238 -1.4836
O 3.4439 -1.2143 -0.3162
H 1.2578 -0.1625 1.7134
H -2.3943 1.6164 0.6591
H 3.8175 -1.8292 0.3186
O 2.0087 -0.7210 1.4859
H -0.6196 2.7374 0.0155
O 0.7725 1.3066 0.0894
O -1.2702 1.0730 -0.9990
H 2.3457 1.1720 -1.2594
C -0.2309 1.9477 -0.6292
C -2.1356 0.7458 0.0500
B 2.4056 -0.5126 0.2068
H -0.8838 -2.6647 0.5794
H -3.0408 0.3047 -0.3650
H -0.5737 -1.4701 -0.7125
S -1.5219 -0.4986 1.2523
C -1.2778 -1.8035 0.0466
H 0.1541 2.3561 -1.5638
C 1.6508 0.5183 -0.7252
H -2.2458 -2.0373 -0.3933

C[C@H]1NCC[C@H](N)[C@@H]1C(F)F, C7H14F2N2:

Harmonic vibrations (cm^-1): 66, 104, 158, 183, 207, 243, 269, 289, 296, 327, 387, 427, 460, 489, 514, 561, 656, 736, 790, 830, 875, 888, 895, 912, 976, 982, 1024, 1051, 1068, 1110, 1118, 1142, 1169, 1181, 1191, 1210, 1260, 1286, 1300, 1345, 1362, 1374, 1383, 1393, 1404, 1415, 1416, 1425, 1430, 1480, 1492, 1494, 1510, 1513, 1664, 3000, 3010, 3024, 3026, 3056, 3068, 3074, 3105, 3108, 3111, 3134, 3479, 3507, 3596
Zero-point energy: 137.3 kcal/mol
Entropy at 298.15 K (vibrations below 60 cm^-1 counted as 60): 421.4 J/(mol K)
Rotational constants (GHz): 1.487, 0.969, 0.721

25
C[C@H]1NCC[C@H](N)[C@@H]1C(F)F
C -1.2404 -0.7281 -1.4357
H 0.5999 -1.8260 -1.3492
H -2.4716 -0.2359 0.2555
H -0.4379 0.3886 1.5188
H -0.8974 -0.2512 -2.3582
H 1.1698 2.6637 0.2575
F 1.8182 -0.9574 1.7675
H 1.5084 1.8862 1.8087
H 0.0409 2.8433 1.6033
H -0.9201 1.9523 -0.8808
C -0.0297 -1.2479 -0.6651
C 0.7929 -0.0454 -0.1797
H -1.8741 -1.5701 -1.7258
N -0.5047 -2.0467 0.4658
C 0.7168 2.1492 1.1088
H -1.0286 -2.8398 0.1189
F 2.7201 -1.4193 -0.1683
H -2.8582 0.6857 -1.1926
C 2.0688 -0.4434 0.5271
H 0.2685 -2.4138 1.0034
C -0.0631 0.9299 0.6489
H 1.1253 0.4926 -1.0761
H 2.7665 0.3818 0.6557
N -1.2319 1.3795 -0.1027
C -2.0384 0.2723 -0.6057

CCC[C@]1(C#N)CCCCO[C@H]1/N=N/[C@](C)(CO)c1nnon1, C14H22N6O3:

Harmonic vibrations (cm^-1): 18, 34, 38, 51, 52, 64, 91, 105, 109, 142, 144, 153, 175, 184, 201, 225, 246, 247, 262, 277, 278, 309, 327, 336, 358, 363, 386, 413, 421, 433, 452, 490, 507, 519, 552, 572, 656, 665, 686, 691, 745, 765, 778, 804, 825, 842, 867, 883, 909, 912, 942, 947, 957, 965, 969, 1006, 1038, 1047, 1055, 1061, 1066, 1085, 1094, 1103, 1117, 1149, 1150, 1156, 1167, 1194, 1202, 1228, 1246, 1255, 1277, 1295, 1303, 1315, 1320, 1322, 1332, 1356, 1372, 1395, 1397, 1400, 1405, 1408, 1418, 1420, 1426, 1427, 1464, 1483, 1490, 1491, 1498, 1499, 1499, 1502, 1504, 1509, 1515, 1518, 1591, 1630, 2283, 3008, 3019, 3026, 3032, 3036, 3036, 3042, 3049, 3055, 3061, 3075, 3081, 3087, 3092, 3108, 3112, 3113, 3113, 3122, 3132, 3169, 3756
Zero-point energy: 233.2 kcal/mol
Entropy at 298.15 K (vibrations below 60 cm^-1 counted as 60): 665.6 J/(mol K)
Rotational constants (GHz): 0.399, 0.164, 0.135

45
CCC[C@]1(C#N)CCCCO[C@H]1/N=N/[C@](C)(CO)c1nnon1
H -1.7832 1.6166 -1.5664
H -4.2068 -2.3832 -0.5308
H -1.1017 -1.9839 -2.3252
C 3.3246 -0.5173 1.6262
H -2.4462 -2.9721 1.1668
H -1.7077 0.2174 0.4183
H 0.8675 1.6150 -3.0794
H -0.2091 1.9346 -0.8557
H -0.6976 1.3285 -3.8098
H -2.7832 -3.1569 -1.2086
H 2.8718 1.8433 3.0196
C -0.5646 -0.1243 -1.3665
H 3.1222 -0.3185 -0.3054
H 1.1050 1.8642 2.8612
C -0.3930 3.3552 -3.1683
C -3.1440 -2.2401 -0.7380
C 2.0313 1.5166 2.4083
N 0.2743 0.2103 0.9008
C -2.4288 -2.0524 0.5860
N 0.9021 -0.6014 1.5847
N 2.8587 -1.2941 4.2901
H 3.2445 -1.5985 1.4984
O 2.3217 -1.5907 5.4997
H 4.1660 -0.3144 2.2870
N 1.0471 -1.0313 5.5666
C -0.1939 1.8555 -2.9977
N 0.8258 -0.4393 4.4860
C 1.9470 -0.5976 3.6861
H -1.4493 3.6198 -3.1121
C -2.9519 -1.0861 -1.7212
C -0.7174 1.3831 -1.6482
H 0.1309 3.9064 -2.3875
H -2.9138 -1.2694 1.1786
O 3.5678 0.1438 0.4135
H -3.6044 -1.2578 -2.5775
C -1.5131 -0.9787 -2.2374
N 1.9012 -0.8917 -1.8414
H 2.1312 1.9448 1.4165
H -0.0132 3.6951 -4.1300
H -1.5061 -0.5500 -3.2387
O -1.0530 -1.7239 0.4194
H -3.2827 -0.1421 -1.2784
C 0.8139 -0.5488 -1.6469
C -0.8360 -0.3849 0.1400
C 2.0461 -0.0006 2.3173

CCC[C@]1(C#N)CCCCO[C@@H]1/N=N/[C@](C)(CO)c1nnon1, C14H22N6O3:

Harmonic vibrations (cm^-1): 17, 35, 40, 54, 73, 75, 79, 98, 105, 115, 141, 153, 173, 182, 197, 214, 227, 245, 261, 275, 284, 295, 331, 341, 373, 376, 385, 400, 421, 462, 471, 480, 514, 534, 589, 618, 625, 654, 660, 679, 690, 753, 760, 779, 814, 842, 874, 894, 919, 928, 945, 954, 956, 969, 995, 1017, 1045, 1051, 1060, 1071, 1084, 1092, 1108, 1116, 1121, 1147, 1156, 1159, 1175, 1185, 1197, 1207, 1246, 1256, 1274, 1291, 1313, 1323, 1333, 1344, 1353, 1355, 1374, 1390, 1391, 1401, 1404, 1410, 1414, 1420, 1426, 1436, 1466, 1482, 1491, 1492, 1497, 1502, 1502, 1503, 1506, 1508, 1515, 1519, 1592, 1614, 2278, 3016, 3029, 3031, 3032, 3033, 3036, 3043, 3045, 3047, 3052, 3072, 3078, 3085, 3100, 3103, 3113, 3114, 3116, 3120, 3138, 3147, 3806
Zero-point energy: 233.4 kcal/mol
Entropy at 298.15 K (vibrations below 60 cm^-1 counted as 60): 666.1 J/(mol K)
Rotational constants (GHz): 0.349, 0.197, 0.165

45
CCC[C@]1(C#N)CCCCO[C@@H]1/N=N/[C@](C)(CO)c1nnon1
O 2.8907 -1.3067 2.9858
H 1.8753 -0.6948 4.6935
H -3.7074 -1.7755 -1.8342
C 0.7022 -0.1757 2.9746
O -0.7021 -3.4555 3.0309
C -2.8708 0.2118 -1.6389
N -0.9898 2.9464 0.1696
O 1.4573 -0.7739 -1.4163
H -0.4065 0.2412 -3.2619
H 1.7345 -0.1426 -4.1183
C -1.5451 -0.2412 -1.0418
H 0.4983 1.8314 3.7002
C -0.0922 -1.4428 2.9169
H 1.5997 2.3259 -2.3147
C 2.1858 0.5131 -3.3704
H 3.2424 0.2500 -1.5022
C -0.7282 1.9939 -0.4335
H -0.2603 0.6083 4.7415
C -3.9626 -0.8172 -1.3811
H 3.0997 0.9177 -3.8114
H 1.0959 2.2423 -3.9805
C 2.0573 -0.3962 3.6571
C 0.9214 0.2220 -0.6013
C -0.0780 0.9089 3.7107
N 0.6517 -0.3907 0.7046
H -1.0320 1.0917 3.2212
N -1.7885 -2.6933 2.6075
H -1.2106 -1.1669 -1.5166
N 0.3514 -2.6232 3.2171
H -4.0945 -0.9815 -0.3117
H 2.4982 -2.1813 3.0621
C -0.1882 1.1389 -2.6804
H -2.7700 0.3739 -2.7132
H -4.9172 -0.4945 -1.7931
C 1.2023 1.6465 -3.0736
C 2.5825 -0.3189 -2.1646
H -0.9402 1.8796 -2.9487
N 0.9911 0.3593 1.6281
H 3.1106 -1.2172 -2.4764
C -0.3982 0.7762 -1.1918
N -1.4255 -1.4973 2.5407
H -1.6929 -0.4629 0.0157
H -3.1567 1.1707 -1.2000
H 1.6324 1.0401 -0.4603
H 2.5769 0.5599 3.6589

C#CCCC(=C=O)C(C)=O, C8H8O2:

Harmonic vibrations (cm^-1): 33, 38, 62, 102, 136, 140, 183, 270, 338, 353, 421, 519, 541, 553, 622, 644, 647, 656, 686, 825, 917, 964, 999, 1040, 1048, 1106, 1205, 1249, 1315, 1345, 1369, 1399, 1408, 1474, 1476, 1487, 1490, 1724, 2172, 2178, 3044, 3056, 3065, 3102, 3114, 3122, 3167, 3461
Zero-point energy: 86.2 kcal/mol
Entropy at 298.15 K (vibrations below 60 cm^-1 counted as 60): 437.5 J/(mol K)
Rotational constants (GHz): 1.696, 1.066, 0.789

18
C#CCCC(=C=O)C(C)=O
C 1.9611 -1.3798 -1.3667
C -1.4703 0.0731 1.3649
H -2.4928 0.0667 1.7439
H -0.9940 -0.8495 1.6969
H 1.9700 -1.0339 -2.4005
H -1.9818 1.0099 -0.5120
H 2.3140 -2.4046 -1.3222
O -0.0160 -2.3020 -0.3948
C 0.5642 -1.3135 -0.8035
C -1.4921 0.1001 -0.1685
H 2.6311 -0.7378 -0.7938
C -0.1481 2.1913 2.2981
C -0.7541 1.2245 1.9086
C -0.1067 -0.0067 -0.7530
O 1.1393 2.0072 -1.4929
C 0.5568 1.0736 -1.1374
H -2.0619 -0.7548 -0.5300
H 0.3814 3.0362 2.6628

O=C1O[C@H](O)C[C@H]1C(F)(F)F, C5H5F3O3:

Harmonic vibrations (cm^-1): 62, 75, 117, 148, 206, 315, 346, 350, 432, 494, 502, 524, 574, 598, 683, 731, 806, 826, 927, 937, 972, 1047, 1074, 1124, 1150, 1189, 1210, 1239, 1251, 1296, 1311, 1346, 1400, 1416, 1455, 1496, 1874, 3090, 3101, 3110, 3168, 3832
Zero-point energy: 68.3 kcal/mol
Entropy at 298.15 K (vibrations below 60 cm^-1 counted as 60): 405.8 J/(mol K)
Rotational constants (GHz): 1.925, 0.853, 0.702

16
O=C1O[C@H](O)C[C@H]1C(F)(F)F
H -1.2952 0.1992 0.8769
C 0.0978 -1.1633 1.6852
H -0.9141 2.1138 -2.2311
O 1.0856 1.6574 1.5904
C 0.6318 1.0789 0.6557
H 0.6609 -1.3292 -0.8857
H 0.7334 0.5196 -2.4242
O -1.0956 1.2620 -1.8258
C 0.1166 0.6414 -1.5368
F -0.0932 -0.7187 2.9213
C -0.2862 -0.1414 0.6454
O 0.8824 1.4414 -0.6332
H -1.0824 -1.1181 -1.1560
C -0.1795 -0.6444 -0.7869
F -0.6418 -2.2717 1.5348
F 1.3794 -1.5270 1.5698